Calculated proton affinities (isolated molecules, 298.15 K, ±0.02 eV)

**N#CCOCN**

ion formed	atom	proton affinity (eV)
N#CCOC[NH3+]	N	9.067
[NH+]#CCOCN	N	8.173

**N#CCOC[N+](=O)[O-]**

ion formed	atom	proton affinity (eV)
[NH+]#CCOC[N+](=O)[O-]	N	7.939

**N#Cc1ccc(COCc2ccncc2)cc1**

ion formed	atom	proton affinity (eV)
N#Cc1ccc(COCc2cc[nH+]cc2)cc1	N	9.797
[NH+]#Cc1ccc(COCc2ccncc2)cc1	N	8.559
N#Cc1ccc(C[OH+]Cc2ccncc2)cc1	O	8.258

**NC(=O)COCC(=O)O**

ion formed	atom	proton affinity (eV)
NC(=[OH+])COCC(=O)O	O	9.467

**NC(=O)COCC(F)(F)F**

ion formed	atom	proton affinity (eV)
NC(=[OH+])COCC(F)(F)F	O	8.891

**NC(=O)COCC=O**

ion formed	atom	proton affinity (eV)
NC(=[OH+])COCC=O	O	9.417

**NC(=O)COCCc1ccccc1**

ion formed	atom	proton affinity (eV)
NC(=[OH+])COCCc1ccccc1	O	9.313

**NC(=O)COCS**

ion formed	atom	proton affinity (eV)
NC(=[OH+])COCS	O	9.096
NC(=O)COC[SH2+]	S	8.125